Calculated isomers of C6H13BO4 (gas phase, 298.15 K, ±0.2 kcal/mol):

isomer                        enthalpy above the lowest of these (kcal/mol)
C=CC[C@@H](O)[C@H](O)CB(O)O   0.0
C=CC[C@@H](O)[C@@H](O)CB(O)O  0.7